Effects of one substituent, calculated (isolated molecules, 298.15 K, machine-learned potential, ±0.02 eV)

**Bond dissociation enthalpy**

| substituent | molecule | product | bond dissociation enthalpy (eV) |
| --- | --- | --- | --- |
| benzyl | NC(=O)c1ccc(Cc2ccccc2)nn1 | NC(=O)c1[c]cc(Cc2ccccc2)nn1 + [H] | 4.957 |
| methylthio | CSc1ccc(C(N)=O)nn1 | CSc1c[c]c(C(N)=O)nn1 + [H] | 4.970 |
| methoxy | COc1ccc(C(N)=O)nn1 | COc1c[c]c(C(N)=O)nn1 + [H] | 4.972 |
| bromo | NC(=O)c1ccc(Br)nn1 | NC(=O)c1[c]cc(Br)nn1 + [H] | 4.976 |
| methylsulfonyl | CS(=O)(=O)c1ccc(C(N)=O)nn1 | CS(=O)(=O)c1c[c]c(C(N)=O)nn1 + [H] | 4.997 |

| substituent | molecule | product | bond dissociation enthalpy (eV) |
| --- | --- | --- | --- |
| aminomethyl | N#CCC(=O)Nc1cccc(CN)c1 | N#CCC(=O)Nc1c[c]cc(CN)c1 + [H] | 4.887 |
| cyclopropyl | N#CCC(=O)Nc1cccc(C2CC2)c1 | N#CCC(=O)Nc1c[c]cc(C2CC2)c1 + [H] | 4.898 |
| acetyl | CC(=O)c1cccc(NC(=O)CC#N)c1 | CC(=O)c1c[c]cc(NC(=O)CC#N)c1 + [H] | 4.903 |
| trifluoromethyl | N#CCC(=O)Nc1cccc(C(F)(F)F)c1 | N#CCC(=O)Nc1c[c]cc(C(F)(F)F)c1 + [H] | 4.919 |
| fluoro | N#CCC(=O)Nc1cccc(F)c1 | N#CCC(=O)Nc1c[c]cc(F)c1 + [H] | 4.920 |

**Hydrogenation of the C=O bond with [H][H]**

| substituent | molecule | product | reaction enthalpy (eV) |
| --- | --- | --- | --- |
| allyl | C=CCCC(=O)C=[N+]=[N-] | C=CCCC(O)C=[N+]=[N-] | -0.307 |
| cyano | N#CCC(=O)C=[N+]=[N-] | N#CCC(O)C=[N+]=[N-] | -0.290 |
| isopropenyl | C=C(C)CC(=O)C=[N+]=[N-] | C=C(C)CC(O)C=[N+]=[N-] | -0.284 |
| methylsulfonyl | CS(=O)(=O)CC(=O)C=[N+]=[N-] | CS(=O)(=O)CC(O)C=[N+]=[N-] | -0.282 |
| ethyl | CCCC(=O)C=[N+]=[N-] | CCCC(O)C=[N+]=[N-] | -0.262 |